## Bonds broken and formed, computed (isolated molecules, 298.15 K, bond dissociation enthalpies in kJ/mol, machine-learned potential, ±2 kJ/mol)

CC(C)(C)c1cc(Cl)cc(C(N)=O)c1 + N -> NCl + CC(C)(C)c1cccc(C(N)=O)c1
Broken: Cl-C in CC(C)(C)c1cc(Cl)cc(C(N)=O)c1 405, N-H in N 449
Formed: Cl-N in NCl 256, C-H in CC(C)(C)c1cccc(C(N)=O)c1 471
ΔH = 854 - 727 = 127 kJ/mol

COc1n[nH]c(C#N)n1 + N -> CON + N#Cc1ncn[nH]1
Broken: O-C in COc1n[nH]c(C#N)n1 468, N-H in N 449
Formed: O-N in CON 231, C-H in N#Cc1ncn[nH]1 502
ΔH = 917 - 733 = 184 kJ/mol

COCC=NCSC + C -> CN=CCOC + CSC
Broken: N-C in COCC=NCSC 282, C-H in C 438
Formed: N-C in CN=CCOC 311, C-H in CSC 391
ΔH = 720 - 702 = 18 kJ/mol

CCC(=O)N(C)CSC + [H][H] -> CS + CCC(=O)N(C)C
Broken: S-C in CCC(=O)N(C)CSC 277, H-H in [H][H] 435
Formed: S-H in CS 360, C-H in CCC(=O)N(C)C 383
ΔH = 712 - 743 = -31 kJ/mol